Heats of reaction (computed, isolated molecules, 298.15 K, ±3 kJ/mol)

reaction	type	ΔH (kJ/mol)	ΔG (kJ/mol)
CN(C)CC(=O)ON=CB(O)O + [H][H] (hydrogen) ⇌ CN(C)CC(=O)ONCB(O)O	hydrogenation of the C=N bond	-68.4	-30.4
CN(C)CC(=O)ON=CB(O)O + ClCl (chlorine) ⇌ CN(CCl)CC(=O)ON=CB(O)O + Cl (hydrogen chloride)	chlorination of a saturated carbon	-134.7	-133.9
CN(C)CC(=O)ON=CB(O)O + C (methane) ⇌ CCN(C)C + O=CON=CB(O)O	exchange of groups with methane	34.2	21.1
CN(C)CC(=O)ON=CB(O)O + ClCl (chlorine) ⇌ CN(C)C(Cl)C(=O)ON=CB(O)O + Cl (hydrogen chloride)	chlorination of a saturated carbon	-126.0	-126.4
COC(=O)C=NOC(=O)CC#N + ClCl (chlorine) ⇌ COC(=O)C=NOC(=O)C(Cl)C#N + Cl (hydrogen chloride)	chlorination of a saturated carbon	-78.6	-78.0
COC(=O)C=NOC(=O)CC#N + ClCl (chlorine) ⇌ N#CCC(=O)ON=CC(=O)OCCl + Cl (hydrogen chloride)	chlorination of a saturated carbon	-112.0	-110.0
COC(=O)C=NOC(=O)CC#N + C (methane) ⇌ CC=NOC(=O)CC#N + COC=O (methyl formate)	exchange of groups with methane	4.4	-5.4
COC(=O)C=NOC(=O)CC#N + [H][H] (hydrogen) ⇌ COC(=O)CNOC(=O)CC#N	hydrogenation of the C=N bond	-96.4	-57.6
COC(=O)C=NOC(=O)Cc1ccc(OC)cc1 + C (methane) ⇌ CCc1ccc(OC)cc1 + COC(=O)C=NOC=O	exchange of groups with methane	34.8	19.3
COC(=O)C=NOC(=O)Cc1ccc(OC)cc1 + ClCl (chlorine) ⇌ COC(=O)C=NOC(=O)Cc1ccc(OC)c(Cl)c1 + Cl (hydrogen chloride)	chlorination of the aromatic ring	-119.8	-115.9
COC(=O)C=NOC(=O)Cc1ccc(OC)cc1 + [H][H] (hydrogen) ⇌ COC(=O)CNOC(=O)Cc1ccc(OC)cc1	hydrogenation of the C=N bond	-97.2	-59.4
COC(=O)C=NOC(=O)Cc1ccc(OC)cc1 + O[N+](=O)[O-] (nitric acid) ⇌ COC(=O)C=NOC(=O)Cc1ccc(OC)c([N+](=O)[O-])c1 + O (water)	nitration of the aromatic ring with nitric acid	-99.0	-94.6